Isomers of C15H14N2O2S (calculated, gas phase, 298.15 K, ±1.3 kJ/mol)

isomer	relative enthalpy (kJ/mol)
COC(=O)[C@@H]1CCc2ccc(/C=C/c3cnns3)cc21	0.0
COC(=O)[C@@H]1CCc2ccc(/C=C\c3cnns3)cc21	8.9